Distorted molecules: calculated positions (Å), relaxed positions (Å), forces (eV/Å, ±0.009) and work on the way back, half of force times distance (eV); atoms in the order of the SMILES, hydrogens last

COCSCF

C1: at (1.074, -0.325, -1.608); relaxed (1.087, -0.295, -1.665); force (1.638, -0.183, -4.234); work (0.129)
O2: at (0.238, -0.933, -0.782); relaxed (0.181, -0.901, -0.761); force (-2.838, -0.859, 2.492); work (0.093)
C3: at (-0.896, -0.136, -0.513); relaxed (-0.922, -0.094, -0.480); force (0.795, -0.935, 3.279); work (0.024)
S4: at (-0.563, 1.325, 0.646); relaxed (-0.560, 1.314, 0.613); force (0.059, -0.808, -0.877); work (0.019)
C5: at (-0.174, 0.362, 2.068); relaxed (-0.185, 0.374, 2.081); force (0.297, -0.992, 0.675); work (-0.003)
F6: at (-1.316, -0.218, 2.633); relaxed (-1.324, -0.151, 2.668); force (-0.064, 0.414, 0.124); work (0.016)
H7: at (1.958, -0.956, -1.832); relaxed (1.901, -0.996, -1.814); force (-0.754, 0.078, 0.071); work (0.021)
H8: at (0.542, -0.057, -2.560); relaxed (0.597, -0.097, -2.622); force (0.551, -0.415, 0.265); work (0.015)
H9: at (1.455, 0.578, -1.287); relaxed (1.478, 0.640, -1.262); force (0.779, 2.106, 1.289); work (0.090)
H10: at (-1.642, -0.754, 0.027); relaxed (-1.664, -0.721, 0.008); force (0.571, 0.317, -0.535); work (0.004)
H11: at (-1.301, 0.336, -1.334); relaxed (-1.349, 0.342, -1.388); force (-0.796, 0.716, -2.157); work (0.079)
H12: at (0.298, 1.040, 2.802); relaxed (0.291, 1.043, 2.792); force (-0.249, -0.495, -0.266); work (0.001)
H13: at (0.443, -0.540, 1.850); relaxed (0.470, -0.457, 1.828); force (0.011, 1.058, -0.127); work (0.045)

Sum of the work: 0.535 eV. Energy above the relaxed shape: 0.516 eV

C=C(C)/C(O)=C\C(=O)CCl

C1: at (-0.387, -1.254, -2.255); relaxed (-0.440, -1.259, -2.211); force (-1.576, -1.146, 2.895); work (0.108)
C2: at (-0.459, -0.251, -1.443); relaxed (-0.463, -0.206, -1.388); force (-0.435, 2.093, 3.721); work (0.150)
C3: at (-0.115, 1.148, -1.786); relaxed (-0.039, 1.172, -1.794); force (4.090, -0.011, -0.513); work (0.157)
C4: at (-1.003, -0.448, 0.014); relaxed (-1.034, -0.384, -0.028); force (-3.291, -0.412, -6.925); work (0.183)
O5: at (-2.392, -0.806, -0.090); relaxed (-2.340, -0.747, -0.003); force (4.884, 0.388, 9.222); work (0.540)
C6: at (-0.404, -0.190, 1.121); relaxed (-0.414, -0.213, 1.156); force (0.156, 0.180, 4.931); work (0.083)
C7: at (1.014, 0.104, 1.344); relaxed (1.010, 0.060, 1.291); force (0.918, -0.804, -4.527); work (0.136)
O8: at (1.769, 0.127, 0.309); relaxed (1.806, 0.114, 0.369); force (-1.248, 0.244, 3.765); work (0.088)
C9: at (1.530, 0.199, 2.753); relaxed (1.540, 0.219, 2.707); force (-0.694, 1.349, -0.894); work (0.031)
Cl10: at (0.566, 1.358, 3.722); relaxed (0.580, 1.377, 3.662); force (0.209, -0.159, -0.157); work (0.005)
H11: at (-0.045, -1.087, -3.156); relaxed (-0.073, -1.161, -3.223); force (1.546, 0.277, -4.610); work (0.123)
H12: at (-0.802, -2.154, -1.911); relaxed (-0.752, -2.242, -1.882); force (0.002, -1.472, -0.046); work (0.064)
H13: at (0.298, 1.231, -2.812); relaxed (0.300, 1.172, -2.828); force (-0.423, -0.317, 0.328); work (0.006)
H14: at (-0.845, 1.869, -1.709); relaxed (-0.871, 1.872, -1.698); force (-2.129, 1.201, 0.354); work (0.031)
H15: at (0.757, 1.552, -1.171); relaxed (0.771, 1.521, -1.159); force (-1.157, -0.752, -0.433); work (0.001)
H16: at (-2.751, -0.822, -0.868); relaxed (-2.642, -0.818, -0.914); force (-2.130, 0.111, -7.264); work (0.051)
H17: at (-1.007, -0.290, 2.047); relaxed (-1.004, -0.323, 2.055); force (0.303, 0.101, -0.667); work (-0.004)
H18: at (2.524, 0.539, 2.673); relaxed (2.560, 0.582, 2.659); force (1.114, 0.459, 0.221); work (0.028)
H19: at (1.488, -0.727, 3.241); relaxed (1.502, -0.736, 3.228); force (-0.141, -1.330, 0.600); work (0.001)

Sum of the work: 1.784 eV. Energy above the relaxed shape: 1.764 eV

N[C@](O)(Cl)CC1CC1

N1: at (1.977, -1.579, -1.014); relaxed (1.970, -1.595, -1.003); force (-1.613, -0.854, -0.290); work (0.011)
C2: at (1.266, -0.828, -0.054); relaxed (1.261, -0.846, -0.047); force (-0.304, -0.630, -0.316); work (0.005)
O3: at (1.969, 0.308, 0.173); relaxed (1.974, 0.302, 0.185); force (-0.071, 0.432, 0.331); work (0.001)
Cl4: at (1.165, -1.778, 1.605); relaxed (1.171, -1.790, 1.606); force (0.100, -0.035, 0.025); work (0.001)
C5: at (-0.196, -0.618, -0.451); relaxed (-0.183, -0.608, -0.462); force (1.243, 1.049, -0.912); work (0.018)
C6: at (-0.951, 0.238, 0.508); relaxed (-0.960, 0.251, 0.495); force (-0.168, 0.059, -0.144); work (0.002)
C7: at (-2.067, 1.053, -0.036); relaxed (-2.103, 1.067, -0.029); force (-2.668, 0.222, 1.050); work (0.053)
C8: at (-0.860, 1.756, 0.394); relaxed (-0.841, 1.755, 0.408); force (1.561, 0.608, 0.243); work (0.016)
H9: at (2.912, -1.685, -0.721); relaxed (2.937, -1.690, -0.726); force (1.229, -0.102, 0.306); work (0.015)
H10: at (1.568, -2.524, -1.126); relaxed (1.566, -2.512, -1.119); force (0.350, 1.017, 0.118); work (0.006)
H11: at (1.438, 0.823, 0.794); relaxed (1.451, 0.854, 0.773); force (0.198, 0.094, -0.119); work (0.004)
H12: at (-0.626, -1.585, -0.568); relaxed (-0.669, -1.576, -0.589); force (-0.542, -0.730, -0.098); work (0.009)
H13: at (-0.134, -0.127, -1.466); relaxed (-0.134, -0.125, -1.440); force (-0.204, -0.417, 0.939); work (0.012)
H14: at (-1.126, -0.186, 1.486); relaxed (-1.085, -0.162, 1.486); force (0.176, 0.097, 0.037); work (0.005)
H15: at (-2.298, 0.996, -1.085); relaxed (-2.302, 1.022, -1.089); force (0.032, -0.006, -0.137); work (0.000)
H16: at (-2.975, 1.188, 0.631); relaxed (-2.977, 1.170, 0.595); force (1.194, -0.311, -1.047); work (0.020)
H17: at (-0.841, 2.326, 1.328); relaxed (-0.868, 2.324, 1.325); force (-0.215, -0.200, -0.467); work (0.004)
H18: at (-0.209, 2.165, -0.393); relaxed (-0.209, 2.163, -0.368); force (-0.298, -0.291, 0.484); work (0.006)

Sum of the work: 0.189 eV. Energy above the relaxed shape: 0.192 eV

CC#CC#N

C1: at (-0.619, -0.922, -0.639); relaxed (-0.704, -1.167, -0.689); force (-18.204, -25.140, -23.148); work (4.432)
C2: at (-0.126, -0.282, 0.049); relaxed (-0.035, -0.055, -0.033); force (22.668, 33.094, 28.973); work (3.600)
C3: at (0.496, 0.955, 0.824); relaxed (0.522, 0.867, 0.513); force (-10.182, -15.989, -8.385); work (1.875)
C4: at (1.230, 1.847, 1.122); relaxed (1.157, 1.917, 1.132); force (6.214, 12.281, 5.734); work (0.232)
N5: at (1.552, 2.958, 1.669); relaxed (1.694, 2.805, 1.655); force (-0.484, -4.467, -2.473); work (0.325)
H6: at (-1.509, -1.409, -0.140); relaxed (-1.540, -1.514, -0.086); force (-0.334, -0.362, 0.008); work (0.024)
H7: at (-1.100, -0.830, -1.640); relaxed (-1.082, -0.859, -1.662); force (0.605, 0.883, -0.069); work (-0.007)
H8: at (0.025, -1.846, -0.720); relaxed (-0.011, -1.994, -0.831); force (-0.282, -0.299, -0.640); work (0.063)

Sum of the work: 10.544 eV. Energy above the relaxed shape: 10.459 eV